Calculated heats of reaction (gas phase, 298.15 K, machine-learned potential, ±0.9 kcal/mol)

reaction: type; ΔH (kcal/mol)
NS(=O)(=O)c1ncc(F)c(OC(F)(F)F)n1 + chlorine, ClCl ⇌ NS(=O)(=O)c1nc(Cl)c(F)c(OC(F)(F)F)n1 + hydrogen chloride, Cl: chlorination of the aromatic ring; -26.5